Computed reaction thermochemistry (gas phase, 298.15 K, from a machine-learned potential, ±0.03 eV):

reaction: type | ΔH (eV)
- CCN1CCC(S(C)(=O)=O)C1 + chlorine, ClCl -> CC(Cl)N1CCC(S(C)(=O)=O)C1 + hydrogen chloride, Cl: chlorination of a saturated carbon | -1.528
- CCN1CCC(S(C)(=O)=O)C1 + chlorine, ClCl -> CCN1CC(S(C)(=O)=O)CC1Cl + hydrogen chloride, Cl: chlorination of a saturated carbon | -1.547